Effects of one substituent (computed, gas phase, 298.15 K, ±0.02 eV)

Bond dissociation enthalpy

{"substituent": "tert-butyl", "molecule": "CCS(=O)(=O)NCC(C)(C)C", "product": "CCS(=O)(=O)[N]CC(C)(C)C + [H]", "bond_dissociation_enthalpy_ev": 4.283}
{"substituent": "ethynyl", "molecule": "C#CCNS(=O)(=O)CC", "product": "C#CC[N]S(=O)(=O)CC + [H]", "bond_dissociation_enthalpy_ev": 4.405}
{"substituent": "acetoxy", "molecule": "CCS(=O)(=O)NCOC(C)=O", "product": "CCS(=O)(=O)[N]COC(C)=O + [H]", "bond_dissociation_enthalpy_ev": 4.531}
{"substituent": "fluoro", "molecule": "CCS(=O)(=O)NCF", "product": "CCS(=O)(=O)[N]CF + [H]", "bond_dissociation_enthalpy_ev": 4.551}
{"substituent": "acetamido", "molecule": "CCS(=O)(=O)NCNC(C)=O", "product": "CCS(=O)(=O)[N]CNC(C)=O + [H]", "bond_dissociation_enthalpy_ev": 4.565}

{"substituent": "methoxy", "molecule": "COc1ccco1", "product": "COc1c[c]co1 + [H]", "bond_dissociation_enthalpy_ev": 5.183}
{"substituent": "isopropyl", "molecule": "CC(C)c1ccco1", "product": "CC(C)c1c[c]co1 + [H]", "bond_dissociation_enthalpy_ev": 5.190}
{"substituent": "mercapto", "molecule": "Sc1ccco1", "product": "Sc1c[c]co1 + [H]", "bond_dissociation_enthalpy_ev": 5.195}
{"substituent": "hydroxymethyl", "molecule": "OCc1ccco1", "product": "OCc1c[c]co1 + [H]", "bond_dissociation_enthalpy_ev": 5.199}
{"substituent": "carbamoyl", "molecule": "NC(=O)c1ccco1", "product": "NC(=O)c1c[c]co1 + [H]", "bond_dissociation_enthalpy_ev": 5.213}

Deprotonation enthalpy

{"substituent": "nitro", "molecule": "CC(=O)NCCC[N+](=O)[O-]", "product": "CC(=O)NCC[CH-][N+](=O)[O-]", "deprotonation_enthalpy_ev": 14.809}
{"substituent": "formyl", "molecule": "CC(=O)NCCCC=O", "product": "CC(=O)NCC[CH-]C=O", "deprotonation_enthalpy_ev": 15.007}
{"substituent": "acetyl", "molecule": "CC(=O)CCCNC(C)=O", "product": "CC(=O)[CH-]CCNC(C)=O", "deprotonation_enthalpy_ev": 15.147}
{"substituent": "carboxy", "molecule": "CC(=O)NCCCC(=O)O", "product": "CC(=O)NCC[CH-]C(=O)O", "deprotonation_enthalpy_ev": 15.290}
{"substituent": "methylsulfonyl", "molecule": "CC(=O)NCCCS(C)(=O)=O", "product": "CC(=O)NCC[CH-]S(C)(=O)=O", "deprotonation_enthalpy_ev": 15.755}